Calculated bond strengths (gas phase, 298.15 K, ±0.5 kcal/mol)

COCC(C)C(N)=O:

| bond | radicals formed | bond dissociation enthalpy (kcal/mol) |
| --- | --- | --- |
| N-H | COCC(C)C([NH])=O + [H] | 113.2 |
| C-H | [CH2]C(COC)C(N)=O + [H] | 101.9 |
| C-N | COCC(C)[C]=O + [NH2] | 100.2 |
| C-H | [CH2]OCC(C)C(N)=O + [H] | 97.0 |
| C-H | CO[CH]C(C)C(N)=O + [H] | 95.7 |
| C-H | COC[C](C)C(N)=O + [H] | 93.2 |
| C-O | C[O] + [CH2]C(C)C(N)=O | 88.2 |
| C-C | C[CH]COC + N[C]=O | 88.2 |
| C-C | COC[CH]C(N)=O + [CH3] | 86.4 |
| C-O | [CH3] + CC(C[O])C(N)=O | 84.1 |
| C-C | [CH2]OC + C[CH]C(N)=O | 81.4 |

NC1CC2CCCC1C2:

| bond | radicals formed | bond dissociation enthalpy (kcal/mol) |
| --- | --- | --- |
| C-H | NC1CC2CCC[C]1C2 + [H] | 103.0 |
| C-H | NC1C[C]2CCCC1C2 + [H] | 102.6 |
| C-H | NC1CC2[CH]C1CCC2 + [H] | 101.4 |
| N-H | [NH]C1CC2CCCC1C2 + [H] | 99.7 |
| C-H | NC1CC2[CH]CCC1C2 + [H] | 99.1 |
| C-H | NC1[CH]C2CCCC1C2 + [H] | 99.0 |
| C-H | NC1CC2CC[CH]C1C2 + [H] | 98.9 |
| C-H | NC1CC2C[CH]CC1C2 + [H] | 97.3 |
| C-H | N[C]1CC2CCCC1C2 + [H] | 90.5 |
| C-N | [NH2] + [CH]1CC2CCCC1C2 | 84.9 |

ClC1CCCCC1Br:

| bond | radicals formed | bond dissociation enthalpy (kcal/mol) |
| --- | --- | --- |
| C-H | ClC1CC[CH]CC1Br + [H] | 99.6 |
| C-H | ClC1C[CH]CCC1Br + [H] | 99.5 |
| C-H | ClC1[CH]CCCC1Br + [H] | 98.3 |
| C-H | ClC1CCCC[C]1Br + [H] | 96.4 |
| C-H | ClC1CCC[CH]C1Br + [H] | 96.3 |
| C-H | Cl[C]1CCCCC1Br + [H] | 93.5 |
| C-Cl | [Cl] + BrC1[CH]CCCC1 | 81.7 |
| C-Br | ClC1[CH]CCCC1 + [Br] | 69.9 |

C(#Cc1cccc2[nH]cnc12)c1c2c(cc3cccnc13)CC2:

| bond | radicals formed | bond dissociation enthalpy (kcal/mol) |
| --- | --- | --- |
| C-C | [C]#Cc1cccc2[nH]cnc12 + [c]1c2c(cc3cccnc13)CC2 | 140.3 |
| C-C | [C]#Cc1c2c(cc3cccnc13)CC2 + [c]1cccc2[nH]cnc12 | 139.9 |
| C-H | C(#Cc1cccc2[nH][c]nc12)c1c2c(cc3cccnc13)CC2 + [H] | 115.7 |
| C-H | C(#Cc1[c]ccc2[nH]cnc12)c1c2c(cc3cccnc13)CC2 + [H] | 114.6 |
| C-H | C(#Cc1cc[c]c2[nH]cnc12)c1c2c(cc3cccnc13)CC2 + [H] | 113.5 |
| C-H | C(#Cc1cccc2[nH]cnc12)c1c2c(cc3c[c]cnc13)CC2 + [H] | 113.2 |
| C-H | C(#Cc1c[c]cc2[nH]cnc12)c1c2c(cc3cccnc13)CC2 + [H] | 113.1 |
| C-H | C(#Cc1cccc2[nH]cnc12)c1c2c([c]c3cccnc13)CC2 + [H] | 112.6 |
| C-H | C(#Cc1cccc2[nH]cnc12)c1c2c(cc3[c]ccnc13)CC2 + [H] | 112.2 |
| C-H | C(#Cc1cccc2[nH]cnc12)c1c2c(cc3cc[c]nc13)CC2 + [H] | 105.9 |
| N-H | C(#Cc1c2c(cc3cccnc13)CC2)c1cccc2c1N=C[N]2 + [H] | 97.2 |
| C-H | C(#Cc1cccc2[nH]cnc12)c1c2c(cc3cccnc13)[CH]C2 + [H] | 91.9 |
| C-H | C(#Cc1cccc2[nH]cnc12)c1c2c(cc3cccnc13)C[CH]2 + [H] | 89.5 |